Calculated reaction enthalpies from bond strengths (isolated molecules, 298.15 K, bond dissociation enthalpies in kJ/mol, from a machine-learned potential, ±1.9 kJ/mol)

CC(CS)CCl + ClCl (chlorine) -> CC(CS)C(Cl)Cl + Cl (hydrogen chloride)
Broken: C-H in CC(CS)CCl 411, Cl-Cl in ClCl (chlorine) 242
Formed: C-Cl in CC(CS)C(Cl)Cl 334, H-Cl in Cl (hydrogen chloride) 431
ΔH = 653 - 765 = -112 kJ/mol